Conformers of CS/C=C\N(C)CBr (computed, isolated molecules, atoms numbered as in the SMILES, hydrogens last, ±0.004 eV)

conformer,shape,ΔE (eV)
1,C1-S2-C3-C4 -123°; C3-C4-N5-C6 163°; C4-N5-C7-Br8 71°,0.000
2,C1-S2-C3-C4 -152°; C3-C4-N5-C6 19°; C4-N5-C7-Br8 -77°,0.027
3,C1-S2-C3-C4 -180°; C3-C4-N5-C6 -26°; C4-N5-C7-Br8 76°,0.033
4,C1-S2-C3-C4 152°; C3-C4-N5-C6 7°; C4-N5-C7-Br8 -78°,0.039